Bond strengths (computed, isolated molecules, 298.15 K, machine-learned potential, ±3 kJ/mol)

CN(C)c1c(CN)cccc1C1CC1

| bond | radicals formed | bond dissociation enthalpy (kJ/mol) |
| --- | --- | --- |
| C-N | [CH3] (methyl radical) + C[N]c1c(CN)cccc1C1CC1 | 287 |
| C-N | [CH2]c1cccc(C2CC2)c1N(C)C + [NH2] (amino radical) | 307 |
| C-H | CN(C)c1c([CH]N)cccc1C1CC1 + [H] (hydrogen atom) | 338 |
| C-N | C[N]C + NCc1[c]c(C2CC2)ccc1 | 370 |
| C-H | [CH2]N(C)c1c(CN)cccc1C1CC1 + [H] (hydrogen atom) | 372 |
| C-C | CN(C)c1[c]cccc1C1CC1 + [CH2]N | 380 |
| C-H | CN(C)c1c(CN)cccc1[C]1CC1 + [H] (hydrogen atom) | 405 |
| N-H | CN(C)c1c(C[NH])cccc1C1CC1 + [H] (hydrogen atom) | 420 |
| C-C | CN(C)c1[c]cccc1CN + [CH]1CC1 | 450 |
| C-H | CN(C)c1c(CN)cccc1C1[CH]C1 + [H] (hydrogen atom) | 452 |
| C-H | CN(C)c1c(C2CC2)[c]ccc1CN + [H] (hydrogen atom) | 464 |
| C-H | CN(C)c1c(CN)[c]ccc1C1CC1 + [H] (hydrogen atom) | 470 |
| C-H | CN(C)c1c(CN)c[c]cc1C1CC1 + [H] (hydrogen atom) | 471 |

CN(C)c1c(CO)cccc1-c1ccccc1

| bond | radicals formed | bond dissociation enthalpy (kJ/mol) |
| --- | --- | --- |
| C-N | [CH3] (methyl radical) + C[N]c1c(CO)cccc1-c1ccccc1 | 286 |
| C-H | CN(C)c1c([CH]O)cccc1-c1ccccc1 + [H] (hydrogen atom) | 332 |
| C-O | [CH2]c1cccc(-c2ccccc2)c1N(C)C + [OH] (hydroxyl radical) | 345 |
| C-H | [CH2]N(C)c1c(CO)cccc1-c1ccccc1 + [H] (hydrogen atom) | 375 |
| C-N | C[N]C + OCc1[c]c(-c2ccccc2)ccc1 | 382 |
| C-C | CN(C)c1[c]cccc1-c1ccccc1 + [CH2]O | 403 |
| O-H | CN(C)c1c(C[O])cccc1-c1ccccc1 + [H] (hydrogen atom) | 442 |
| C-H | CN(C)c1c(CO)cccc1-c1[c]cccc1 + [H] (hydrogen atom) | 470 |
| C-H | CN(C)c1c(CO)[c]ccc1-c1ccccc1 + [H] (hydrogen atom) | 471 |
| C-H | CN(C)c1c(CO)cccc1-c1c[c]ccc1 + [H] (hydrogen atom) | 471 |
| C-H | CN(C)c1c(-c2ccccc2)[c]ccc1CO + [H] (hydrogen atom) | 472 |
| C-H | CN(C)c1c(CO)cccc1-c1cc[c]cc1 + [H] (hydrogen atom) | 472 |
| C-H | CN(C)c1c(CO)c[c]cc1-c1ccccc1 + [H] (hydrogen atom) | 472 |
| C-C | CN(C)c1[c]cccc1CO + [c]1ccccc1 (phenyl radical) | 473 |